Tautomeric equilibria (calculated, gas phase, 298.15 K, ±3 kJ/mol):

tautomer A                  tautomer B                  ΔH (A to B) (kJ/mol)  ΔG (A to B) (kJ/mol)  B at equilibrium (%)
COc1ccc(CC(O)=CC=C(C)C)cc1  COc1ccc(CC(=O)C=CC(C)C)cc1  -25                   -23                   >99
COc1ccc(CC(=O)CC=C(C)C)cc1  COc1ccc(CC(=O)C=CC(C)C)cc1  0                     1                     35
COc1ccc(C=C(O)CC=C(C)C)cc1  COc1ccc(CC(=O)C=CC(C)C)cc1  -33                   -33                   >99
COc1ccc(C=C(O)C=CC(C)C)cc1  COc1ccc(CC(=O)C=CC(C)C)cc1  -25                   -28                   >99